Enthalpies of isomers (computed, isolated molecules, 298.15 K)

C11H9N3O2 (±0.3 kcal/mol):

isomer	enthalpy above the lowest of these (kcal/mol)
O/N=C/c1ccc(Oc2cccnc2)nc1	0.0
O/N=C\c1ccc(Oc2cccnc2)nc1	1.7

C8H14O2S (±0.2 kcal/mol):

isomer	enthalpy above the lowest of these (kcal/mol)
C[S@@](=O)[C@H]1CC[C@H](C=O)CC1	0.0
C[S@@](=O)[C@H]1CC[C@@H](C=O)CC1	0.6

C9H16OSi (±0.5 kcal/mol):

isomer	enthalpy above the lowest of these (kcal/mol)
C=C(C)C(=C=O)C[Si](C)(C)C	0.0
C[Si](C)(C)C(=C=O)CC1CC1	4.3
CC#C/C=C(\O)C[Si](C)(C)C	10.4